Computed electron affinities of radicals (gas phase, 298.15 K, from a machine-learned potential, ±0.5 kcal/mol)

radical	anion	electron affinity (kcal/mol)
CC#CN(B([O])O)C(=O)O	CC#CN(B([O-])O)C(=O)O	85.9
CC#CN(B(O)O)C([O])=O	CC#CN(B(O)O)C(=O)[O-]	101.1
C[Si](C)(C)C1=C[N]N=C1	C[Si](C)(C)c1cn[n-]c1	72.9
[O]CCCCCCC1CC1	[O-]CCCCCCC1CC1	46.7
[CH2]C(=O)OCNC(=O)C(N)c1ccc(Cl)cc1	[CH2-]C(=O)OCNC(=O)C(N)c1ccc(Cl)cc1	55.5
CC(=O)OC[N]C(=O)C(N)c1ccc(Cl)cc1	CC(=O)OC[N-]C(=O)C(N)c1ccc(Cl)cc1	81.2
CC(=O)OCNC(=O)[C](N)c1ccc(Cl)cc1	CC(=O)OCNC(=O)[C-](N)c1ccc(Cl)cc1	42.3
CC(=O)OCNC(=O)C([NH])c1ccc(Cl)cc1	CC(=O)OCNC(=O)C([NH-])c1ccc(Cl)cc1	48.7
NC([S])Cc1ccc(F)cc1	NC([S-])Cc1ccc(F)cc1	56.4
ClC1CC[N]CC1	ClC1CC[N-]CC1	27.0
C1C[N]CC2CCC2C1	C1C[N-]CC2CCC2C1	19.4
[O]C(=O)OCC1CO1	O=C([O-])OCC1CO1	89.9